Relaxed molecules: calculated positions (Å); atoms in no particular order

{"atoms": ["H", "H", "C", "O", "H", "H", "C", "C", "S", "H", "O", "C", "H", "H", "C", "N", "H", "H"],
 "positions": [[0.273, -0.043, -0.903], [2.128, 0.328, -2.126], [1.611, 1.475, -0.357], [1.829, 2.418, 0.375], [-2.411, -2.165, 1.911], [2.948, 1.899, -1.946], [-1.81, -2.324, 1.018], [-1.661, 0.34, 0.823], [-2.172, -1.026, -0.171], [-2.073, -3.269, 0.548], [-1.181, -1.197, -1.276], [2.576, 1.024, -1.42], [3.422, 0.54, -0.934], [-0.294, 1.885, 1.263], [-0.515, 1.017, 0.656], [0.467, 0.715, -0.259], [-2.388, 0.67, 1.55], [-0.748, -2.288, 1.25]]}

SMILES: CC(=O)N/C=C\[S@](C)=O


{"atoms": ["H", "H", "H", "C", "H", "C", "C", "C", "C", "C", "H", "H", "H", "H", "H", "H", "Si", "O", "C", "H", "H", "H", "C", "H", "H", "H", "H", "H", "H", "H", "C", "H", "C", "H"],
 "positions": [[2.052, 1.66, -1.83], [-2.887, -1.836, 2.036], [-0.976, -2.791, -0.757], [1.687, 1.388, 1.599], [0.752, 1.939, 1.69], [-0.631, 0.5, -0.301], [0.752, -0.141, -0.166], [-1.874, -2.233, -1.025], [3.252, 0.13, 0.155], [1.903, 0.854, 0.185], [4.033, 0.788, 0.539], [-2.728, -2.896, -0.868], [2.778, 2.67, -0.575], [-0.724, 0.936, -1.297], [-3.685, 0.453, -1.488], [3.235, -0.767, 0.778], [-2.06, -0.682, 0.0], [0.691, -0.623, -2.529], [1.11, -0.895, -1.429], [-2.2, -0.265, 2.444], [3.539, -0.161, -0.856], [0.759, -0.887, 0.64], [-3.662, 0.176, -0.433], [-3.797, 1.085, 0.156], [1.025, 2.607, -0.754], [-0.742, 1.32, 0.413], [-1.141, -1.634, 2.111], [-4.516, -0.475, -0.241], [1.821, -1.731, -1.307], [2.498, 2.067, 1.865], [1.937, 2.014, -0.806], [1.677, 0.574, 2.326], [-2.071, -1.146, 1.814], [-1.812, -2.002, -2.089]]}

SMILES: CC(C)(C)[C@H](C=O)C[Si](C)(C)C


{"atoms": ["S", "O", "H", "C", "O", "H", "C", "C", "H", "H", "O", "O", "C", "H", "O", "H"],
 "positions": [[-0.863, -1.13, 0.3], [-1.477, -1.152, -0.991], [1.956, 2.047, -2.222], [0.761, 1.24, -0.04], [0.302, -1.913, 0.583], [-1.654, -1.347, 2.51], [-0.429, 0.61, 0.706], [-2.089, -1.461, 1.522], [-2.378, -2.495, 1.342], [-2.932, -0.793, 1.378], [-1.037, 1.201, 1.547], [1.047, 0.539, -1.123], [2.164, 1.035, -1.883], [3.056, 1.033, -1.265], [1.31, 2.227, 0.355], [2.265, 0.356, -2.719]]}

SMILES: COC(=O)C(=O)S(C)(=O)=O


{"atoms": ["C", "F", "H", "H", "H", "C", "C", "H", "O", "H"],
 "positions": [[-0.461, 0.526, -0.327], [1.057, -0.007, 1.466], [-0.836, -0.753, 1.497], [-1.504, 0.735, -0.507], [1.064, -0.933, -0.948], [0.05, -0.874, -0.579], [-0.099, -0.36, 0.815], [0.996, 1.692, 0.113], [0.365, 1.609, -0.607], [-0.631, -1.636, -0.921]]}

SMILES: O[C@H]1C[C@H]1F


{"atoms": ["C", "H", "O", "C", "C", "O", "C", "H", "H", "C", "O", "H", "H", "H", "C", "H", "C", "H", "O", "H", "H", "N", "C", "H"],
 "positions": [[0.29, -0.973, 0.711], [-0.854, 0.75, -2.404], [-2.262, 1.823, -3.854], [-2.899, 2.095, -2.88], [2.584, -1.152, 2.757], [0.001, -0.301, -0.449], [2.141, -2.25, 1.84], [2.3, -1.061, 0.027], [4.122, -0.172, 3.814], [3.844, -0.982, 3.157], [-2.573, 1.651, -1.618], [1.382, -2.538, -0.17], [2.984, -2.908, 1.627], [1.367, -2.844, 2.327], [-1.452, 0.891, -1.513], [4.628, -1.658, 2.84], [-4.128, 2.938, -2.811], [-4.931, 2.376, -2.343], [-0.395, -0.971, 1.687], [-3.931, 3.81, -2.191], [1.815, -0.467, 3.095], [-1.211, 0.421, -0.36], [1.586, -1.719, 0.522], [-4.41, 3.245, -3.812]]}

SMILES: C=CCCC(=O)O/N=C/OC(C)=O


{"atoms": ["C", "C", "C", "H", "O", "H", "H", "O", "H", "C", "C", "H", "C", "O", "H", "C", "C", "H", "C", "H", "H", "H", "H", "C", "H"],
 "positions": [[1.591, -3.375, 3.003], [1.068, -0.159, 0.379], [-0.18, 0.082, -0.189], [2.357, -3.583, 2.253], [0.333, -3.148, 2.4], [-0.055, 4.719, -2.134], [-2.433, 1.537, -0.737], [-1.817, 2.864, -2.119], [2.272, -1.371, 1.668], [-0.36, 1.231, -1.082], [0.237, -2.079, 1.564], [0.527, 1.625, -1.56], [-1.018, -1.866, 0.989], [0.261, 3.881, -2.477], [-0.413, 2.309, -3.509], [1.288, -1.226, 1.25], [-0.821, 3.209, -3.049], [-1.817, -2.555, 1.225], [-1.218, -0.809, 0.122], [-1.333, 3.826, -3.786], [1.899, -2.519, 3.606], [1.89, 0.505, 0.147], [1.466, -4.242, 3.643], [-1.541, 1.83, -1.272], [-2.189, -0.686, -0.338]]}

SMILES: COc1ccc(/C=C/OCO)cc1